Heats of reaction, calculated (isolated molecules, 298.15 K, ±0.05 eV)

| reaction | type | ΔH (eV) | Gibbs energy of reaction (eV) |
| --- | --- | --- | --- |
| CC(=CCNCCCc1nnc[nH]1)c1nnc[nH]1 + ClCl = CC(=CCNCC(Cl)Cc1nnc[nH]1)c1nnc[nH]1 + Cl | chlorination of a saturated carbon | -1.313 | -1.291 |
| CC(=CCNCCCc1nnc[nH]1)c1nnc[nH]1 + O[N+](=O)[O-] = CC(=CCNCCCc1nnc[nH]1)c1nnc([N+](=O)[O-])[nH]1 + O | nitration of the aromatic ring with nitric acid | -0.983 | -0.917 |
| CC(=CCNCCCc1nnc[nH]1)c1nnc[nH]1 + ClCl = CC(=CCNC(Cl)CCc1nnc[nH]1)c1nnc[nH]1 + Cl | chlorination of a saturated carbon | -1.285 | -1.266 |
| CC(=CCNCCCc1nnc[nH]1)c1nnc[nH]1 + O[N+](=O)[O-] = CC(=CCNCCCc1nnc([N+](=O)[O-])[nH]1)c1nnc[nH]1 + O | nitration of the aromatic ring with nitric acid | -1.069 | -0.979 |